**Reaction energies, computed (isolated molecules, 298.15 K, ±0.8 kcal/mol)**

| reaction | type | heat of reaction (kcal/mol) | ΔG (kcal/mol) |
| --- | --- | --- | --- |
| CC(C)(C)CC(=O)c1cccc(F)c1 + NO = CC(C)(C)CC(=NO)c1cccc(F)c1 + O | oxime formation | -10.6 | -8.8 |
| CC(C)(C)CC(=O)c1cccc(F)c1 + O[N+](=O)[O-] = CC(C)(C)CC(=O)c1cc(F)ccc1[N+](=O)[O-] + O | nitration of the aromatic ring with nitric acid | -24.7 | -23.1 |
| CS(=O)(=O)CC(O)CS(C)(=O)=O + ClCl = CS(=O)(=O)CC(O)C(Cl)S(C)(=O)=O + Cl | chlorination of a saturated carbon | -22.2 | -21.5 |
| CS(=O)(=O)CC(O)CS(C)(=O)=O = CS(=O)(=O)CC(=O)CS(C)(=O)=O + [H][H] | loss of hydrogen from the alcohol | 19.3 | 10.4 |